## Acidities, computed (isolated molecules, 298.15 K, machine-learned potential, ±3 kJ/mol)

### O=CCC(COC(F)(F)F)c1ccc(F)cc1

| ion formed | atom | deprotonation enthalpy (kJ/mol) |
| --- | --- | --- |
| O=C[CH-]C(COC(F)(F)F)c1ccc(F)cc1 | C | 1450.2 |

### O=CCC(Cc1ccccc1)CC1CC1

| ion formed | atom | deprotonation enthalpy (kJ/mol) |
| --- | --- | --- |
| O=C[CH-]C(Cc1ccccc1)CC1CC1 | C | 1496.0 |

### O=CCC(Cc1ccccc1)Cc1ccco1

| ion formed | atom | deprotonation enthalpy (kJ/mol) |
| --- | --- | --- |
| O=C[CH-]C(Cc1ccccc1)Cc1ccco1 | C | 1487.7 |